Bond lengths and angles, calculated (isolated molecules, atoms numbered as in the SMILES, hydrogens last)

NCC/C(O)=C/[C@H]1CO1:

{"bond": "N1-C2", "length_angstrom": 1.472}
{"bond": "C2-C3", "length_angstrom": 1.526}
{"bond": "C3-C4", "length_angstrom": 1.501}
{"bond": "C4-O5", "length_angstrom": 1.360}
{"bond": "C4=C6", "length_angstrom": 1.339}
{"bond": "C6-C7", "length_angstrom": 1.468}
{"bond": "C7-C8", "length_angstrom": 1.464}
{"bond": "C8-O9", "length_angstrom": 1.427}
{"bond": "O9-C7", "length_angstrom": 1.444}
{"bond": "N1-H10", "length_angstrom": 1.012}
{"bond": "N1-H11", "length_angstrom": 1.011}
{"bond": "C2-H12", "length_angstrom": 1.090}
{"bond": "C2-H13", "length_angstrom": 1.093}
{"bond": "C3-H14", "length_angstrom": 1.095}
{"bond": "C3-H15", "length_angstrom": 1.089}
{"bond": "O5-H16", "length_angstrom": 0.977}
{"bond": "C6-H17", "length_angstrom": 1.081}
{"bond": "C7-H18", "length_angstrom": 1.082}
{"bond": "C8-H19", "length_angstrom": 1.083}
{"bond": "C8-H20", "length_angstrom": 1.083}

{"angle": "N1-C2-C3", "value_degrees": 109.5}
{"angle": "C2-C3-C4", "value_degrees": 112.9}
{"angle": "C3-C4-O5", "value_degrees": 116.1}
{"angle": "C3-C4-C6", "value_degrees": 123.2}
{"angle": "O5-C4-C6", "value_degrees": 120.7}
{"angle": "C4-C6-C7", "value_degrees": 123.3}
{"angle": "C6-C7-C8", "value_degrees": 121.4}
{"angle": "C6-C7-O9", "value_degrees": 115.9}
{"angle": "C8-C7-O9", "value_degrees": 58.7}
{"angle": "C7-C8-O9", "value_degrees": 59.9}
{"angle": "C8-O9-C7", "value_degrees": 61.3}

NCC/C(O)=C/C=O:

{"bond": "N1-C2", "length_angstrom": 1.460}
{"bond": "C2-C3", "length_angstrom": 1.527}
{"bond": "C3-C4", "length_angstrom": 1.491}
{"bond": "C4-O5", "length_angstrom": 1.326}
{"bond": "C4=C6", "length_angstrom": 1.364}
{"bond": "C6-C7", "length_angstrom": 1.435}
{"bond": "C7=O8", "length_angstrom": 1.236}
{"bond": "N1-H9", "length_angstrom": 1.011}
{"bond": "N1-H10", "length_angstrom": 1.012}
{"bond": "C2-H11", "length_angstrom": 1.094}
{"bond": "C2-H12", "length_angstrom": 1.089}
{"bond": "C3-H13", "length_angstrom": 1.088}
{"bond": "C3-H14", "length_angstrom": 1.091}
{"bond": "O5-H15", "length_angstrom": 0.993}
{"bond": "C6-H16", "length_angstrom": 1.078}
{"bond": "C7-H17", "length_angstrom": 1.098}

{"angle": "N1-C2-C3", "value_degrees": 109.9}
{"angle": "C2-C3-C4", "value_degrees": 111.4}
{"angle": "C3-C4-O5", "value_degrees": 113.8}
{"angle": "C3-C4-C6", "value_degrees": 124.3}
{"angle": "O5-C4-C6", "value_degrees": 121.9}
{"angle": "C4-C6-C7", "value_degrees": 120.3}
{"angle": "C6-C7-O8", "value_degrees": 123.8}

NCC/C(O)=C\C=O:

{"bond": "N1-C2", "length_angstrom": 1.473}
{"bond": "C2-C3", "length_angstrom": 1.524}
{"bond": "C3-C4", "length_angstrom": 1.502}
{"bond": "C4-O5", "length_angstrom": 1.340}
{"bond": "C4=C6", "length_angstrom": 1.353}
{"bond": "C6-C7", "length_angstrom": 1.452}
{"bond": "C7=O8", "length_angstrom": 1.221}
{"bond": "N1-H9", "length_angstrom": 1.012}
{"bond": "N1-H10", "length_angstrom": 1.011}
{"bond": "C2-H11", "length_angstrom": 1.090}
{"bond": "C2-H12", "length_angstrom": 1.092}
{"bond": "C3-H13", "length_angstrom": 1.095}
{"bond": "C3-H14", "length_angstrom": 1.086}
{"bond": "O5-H15", "length_angstrom": 0.984}
{"bond": "C6-H16", "length_angstrom": 1.081}
{"bond": "C7-H17", "length_angstrom": 1.104}

{"angle": "N1-C2-C3", "value_degrees": 110.0}
{"angle": "C2-C3-C4", "value_degrees": 113.1}
{"angle": "C3-C4-O5", "value_degrees": 116.7}
{"angle": "C3-C4-C6", "value_degrees": 125.0}
{"angle": "O5-C4-C6", "value_degrees": 118.3}
{"angle": "C4-C6-C7", "value_degrees": 126.1}
{"angle": "C6-C7-O8", "value_degrees": 127.7}